**Proton affinities (calculated, isolated molecules, 298.15 K, ±0.6 kcal/mol)**

**CCCNS(=O)(=O)c1cccc([N+](=O)[O-])c1**

ion formed,atom,proton affinity (kcal/mol)
CCCNS(=O)(=[OH+])c1cccc([N+](=O)[O-])c1,O,192.1

**CCCNS(=O)(=O)c1ccccc1**

ion formed,atom,proton affinity (kcal/mol)
CCCNS(=O)(=[OH+])c1ccccc1,O,200.5